Relaxed molecules, computed positions (Å). Atoms in the order of the SMILES, hydrogens last

## CCCC(=O)C(=O)C[N+](=O)[O-]

atom x y z
C1 2.414 -0.837 2.211
C2 1.478 0.136 1.511
C3 0.858 -0.482 0.272
C4 -0.073 0.441 -0.450
O5 -0.321 1.581 -0.129
C6 -0.733 -0.093 -1.724
O7 -0.244 -0.983 -2.371
C8 -1.985 0.639 -2.169
N9 -2.991 0.607 -1.069
O10 -2.851 -0.275 -0.232
O11 -3.887 1.426 -1.098
H12 2.852 -0.389 3.101
H13 1.884 -1.739 2.518
H14 3.229 -1.138 1.553
H15 0.682 0.450 2.188
H16 2.013 1.042 1.231
H17 0.286 -1.385 0.515
H18 1.616 -0.813 -0.444
H19 -2.428 0.128 -3.018
H20 -1.795 1.684 -2.396

Bonds of each atom but hydrogen, with their lengths:
C1: C2 1.521, H12 1.088, H13 1.090, H14 1.090
C2: C1 1.521, C3 1.517, H15 1.091, H16 1.089
C3: C2 1.517, C4 1.497, H17 1.096, H18 1.094
C4: C3 1.497, O5 1.210, C6 1.531
O5: C4 1.210
C6: C4 1.531, O7 1.204, C8 1.517
O7: C6 1.204
C8: C6 1.517, N9 1.491, H19 1.085, H20 1.086
N9: C8 1.491, O10 1.224, O11 1.214
O10: N9 1.224
O11: N9 1.214

Double bonds: C4=O5, C6=O7, N9=O10

## NC[C@H](CC(N)=O)C(F)(F)F

atom x y z
N1 -0.081 -0.654 -1.716
C2 0.559 0.501 -1.078
C3 -0.102 0.872 0.253
C4 -0.368 -0.331 1.162
C5 0.927 -1.062 1.466
N6 1.179 -2.126 0.659
O7 1.666 -0.712 2.366
C8 -1.382 1.647 0.035
F9 -2.309 0.923 -0.620
F10 -1.935 2.032 1.188
F11 -1.175 2.752 -0.690
H12 0.401 -0.868 -2.579
H13 -1.036 -0.433 -1.969
H14 1.590 0.225 -0.863
H15 0.588 1.389 -1.714
H16 0.564 1.564 0.773
H17 -0.768 0.014 2.111
H18 -1.086 -1.001 0.693
H19 0.684 -2.180 -0.219
H20 2.083 -2.556 0.742

Bonds of each atom but hydrogen, with their lengths:
N1: C2 1.467, H12 1.011, H13 1.012
C2: N1 1.467, C3 1.532, H14 1.089, H15 1.093
C3: C2 1.532, C4 1.531, C8 1.512, H16 1.092
C4: C3 1.531, C5 1.518, H17 1.086, H18 1.088
C5: C4 1.518, N6 1.359, O7 1.216
N6: C5 1.359, H19 1.009, H20 1.004
O7: C5 1.216
C8: C3 1.512, F9 1.346, F10 1.335, F11 1.338
F9: C8 1.346
F10: C8 1.335
F11: C8 1.338

Double bond: C5=O7

C3 [C@H]: H16, C4, C8 anticlockwise seen from C2

## FC(F)NC(=S)NCl

atom x y z
F1 -1.961 -1.456 -0.964
C2 -1.459 -0.768 0.083
F3 -1.477 -1.613 1.137
N4 -0.134 -0.390 -0.234
C5 0.406 0.791 0.137
S6 -0.351 2.002 0.962
N7 1.693 1.009 -0.302
Cl8 2.723 -0.311 -0.678
H9 -2.067 0.103 0.305
H10 0.449 -1.084 -0.676
H11 2.177 1.718 0.230

Bonds of each atom but hydrogen, with their lengths:
F1: C2 1.350
C2: F1 1.350, F3 1.351, N4 1.414, H9 1.085
F3: C2 1.351
N4: C2 1.414, C5 1.351, H10 1.008
C5: N4 1.351, S6 1.649, N7 1.377
S6: C5 1.649
N7: C5 1.377, Cl8 1.716, H11 1.010
Cl8: N7 1.716

Double bond: C5=S6